Distorted molecules, calculated forces (eV/Å, ±0.009) and positions (Å). Atoms in the order of the SMILES, hydrogens last

# CC(C)[C@@H]1C=C[C@@H](OC(F)(F)F)C=C1

Energy above the relaxed shape: 1.392 eV

27
forces, positions
C 0.228 -1.966 1.246 -2.084 0.261 -1.303
C 0.366 -0.558 1.697 -1.397 1.561 -0.978
C 0.699 2.639 -2.298 -1.105 2.288 -2.197
C -4.055 -1.113 1.636 -0.052 1.353 -0.120
C 1.874 -4.786 2.434 0.874 0.479 -0.799
C -1.621 4.919 -0.838 1.342 -0.798 -0.331
C 0.642 2.607 0.158 0.909 -1.318 0.996
O -1.851 1.336 0.452 2.150 -1.516 1.802
C -0.178 0.029 -2.028 2.269 -2.757 2.245
F 0.916 0.474 0.568 1.165 -3.287 2.814
F -0.271 -0.688 0.675 3.338 -2.797 2.998
F 0.445 -1.210 0.205 2.461 -3.510 1.141
C 0.123 0.265 1.444 -0.090 -0.393 1.731
C 3.797 -2.213 -2.481 -0.573 0.793 1.271
H 0.397 0.968 -1.102 -2.365 -0.355 -0.379
H -0.636 0.695 0.285 -1.409 -0.415 -1.892
H -0.236 0.008 -0.351 -3.000 0.442 -1.841
H 0.072 -0.286 0.207 -2.058 2.203 -0.381
H -0.089 -1.101 -0.207 -0.621 3.287 -1.976
H 0.203 -0.558 0.323 -1.997 2.609 -2.772
H -0.117 0.278 0.191 -0.469 1.715 -2.889
H 0.597 0.866 0.179 0.324 2.337 0.021
H 0.705 0.595 -1.718 1.292 0.814 -1.683
H 0.082 -0.525 -0.061 2.130 -1.256 -0.893
H -0.900 -2.127 0.109 0.475 -2.238 0.825
H 0.150 0.286 -1.861 -0.319 -0.707 2.813
H -1.339 1.166 1.134 -1.197 1.386 1.833

# C=C[C@H](Br)C[C@H](C=C)C(C)C

Energy above the relaxed shape: 0.278 eV

28
forces, positions
C 0.569 -1.547 -1.635 0.438 3.388 -0.905
C 0.060 2.306 6.366 1.004 2.266 -1.470
C -0.356 0.098 -1.125 1.775 1.332 -0.539
Br 0.055 -0.032 0.029 3.653 1.347 -1.141
C 0.066 -0.038 0.065 1.265 -0.098 -0.608
C -0.002 -0.020 0.011 -0.150 -0.233 -0.029
C -0.014 0.026 -0.018 -0.141 0.053 1.444
C -0.015 0.003 -0.020 -0.842 1.024 2.029
C 0.006 -0.005 -0.011 -0.757 -1.612 -0.365
C 0.014 0.025 0.020 -2.218 -1.681 0.061
C 0.000 -0.006 -0.039 0.022 -2.784 0.223
H -0.067 0.139 0.071 -0.126 4.052 -1.544
H 0.122 -0.210 -0.056 0.523 3.650 0.141
H -0.302 -0.854 -3.585 0.923 2.030 -2.436
H -0.143 0.181 -0.159 1.820 1.684 0.488
H 0.003 -0.001 0.016 1.270 -0.428 -1.651
H -0.007 -0.036 0.009 1.957 -0.741 -0.064
H -0.005 0.013 0.009 -0.787 0.515 -0.509
H 0.022 -0.020 0.012 0.498 -0.574 2.058
H 0.011 -0.012 0.003 -1.485 1.677 1.451
H 0.004 0.003 0.016 -0.796 1.189 3.096
H 0.005 -0.003 0.002 -0.719 -1.698 -1.456
H -0.005 0.001 -0.001 -2.306 -1.643 1.147
H -0.003 0.004 -0.010 -2.790 -0.847 -0.347
H -0.013 -0.025 -0.006 -2.675 -2.608 -0.282
H -0.011 0.004 0.012 1.058 -2.801 -0.111
H 0.004 0.005 0.006 -0.438 -3.725 -0.080
H 0.001 0.002 0.019 0.013 -2.754 1.313

# O=C(O)[C@H](CS)c1cccs1

Energy above the relaxed shape: 6.111 eV

19
forces, positions
O 0.364 -0.176 -1.953 -1.376 -2.249 0.128
C 3.556 -5.015 -0.722 -1.577 -1.039 0.162
O -2.323 7.697 2.081 -2.284 -0.658 1.092
C -6.311 -7.449 -5.226 -0.671 -0.019 -0.513
C 2.993 -2.607 2.139 -0.356 -0.692 -1.940
S -0.864 -1.190 1.801 -1.609 -1.118 -3.142
C 8.131 7.668 6.867 0.315 0.326 0.247
C -8.861 -3.265 -5.892 0.691 1.756 0.717
C 10.801 4.708 7.031 1.792 1.870 1.265
C 0.220 0.704 1.699 2.585 0.706 1.478
S 1.913 -4.745 -0.381 1.507 -0.484 1.018
H -1.371 -2.963 1.395 -2.787 -1.187 1.625
H -2.965 4.627 -0.905 -1.269 0.658 -0.885
H -0.873 3.216 -1.061 0.181 -1.780 -1.637
H 0.374 -0.591 -0.826 0.315 0.083 -2.302
H 0.338 1.431 -1.379 -2.024 -2.216 -2.312
H -0.560 0.997 -0.192 -0.005 2.505 0.471
H -1.719 -3.310 -2.439 2.269 2.973 1.895
H -2.843 0.263 -2.036 3.553 0.551 2.189

# OCC[C@H]1C=C1C1CCC1

Energy above the relaxed shape: 1.043 eV

24
forces, positions
O -1.186 0.981 1.002 2.419 2.703 -1.931
C 0.951 0.698 -3.023 1.206 3.230 -1.247
C 0.545 -1.837 1.225 0.635 2.313 -0.282
C -0.598 -1.232 0.041 0.218 1.010 -0.902
C -2.609 0.155 2.594 1.146 -0.192 -1.013
C 1.898 1.212 -3.563 0.196 -0.288 -0.059
C -0.817 1.850 3.424 -0.566 -1.055 0.882
C 2.980 0.060 1.449 -0.100 -2.428 1.303
C -4.109 -0.835 0.369 -1.464 -2.875 1.423
C 4.143 -0.773 -1.685 -1.993 -1.700 0.571
H -0.208 -0.512 -0.184 2.182 1.865 -2.306
H 0.984 0.056 0.645 0.408 3.446 -2.025
H -0.128 0.321 0.127 1.567 4.150 -0.817
H 0.145 0.199 0.178 1.373 2.041 0.473
H -0.646 0.427 0.215 -0.188 2.757 0.239
H 0.291 0.028 0.218 -0.566 1.103 -1.674
H 0.685 -0.194 -0.492 1.950 -0.687 -1.480
H -0.022 -1.318 -1.910 -0.661 -0.381 1.869
H -0.596 0.151 -1.645 0.529 -2.520 2.259
H 0.801 -0.363 -0.476 0.355 -2.911 0.468
H 0.016 -0.530 0.464 -1.863 -2.662 2.407
H 0.324 0.441 0.433 -1.779 -3.877 1.074
H -0.615 -0.041 -0.072 -1.900 -1.948 -0.487
H -2.232 1.056 0.665 -2.797 -1.108 0.787

# C=C(O)Cc1ccc(N)cc1

Energy above the relaxed shape: 0.276 eV

22
forces, positions
C -0.113 -1.988 -0.717 2.074 -1.743 0.324
C 1.354 0.423 0.102 1.130 -2.378 -0.411
O 0.822 -0.057 0.661 1.272 -3.648 -0.919
C -0.410 0.251 -0.063 -0.143 -1.790 -0.876
C -0.848 1.391 0.526 -0.392 -0.400 -0.388
C 0.999 0.797 -1.102 -1.050 -0.139 0.840
C -0.433 -2.962 0.785 -1.236 1.196 1.286
C 0.071 2.376 -0.322 -0.844 2.231 0.524
N 1.608 -0.226 -1.605 -1.036 3.551 0.995
C 0.100 1.081 -0.623 -0.226 2.000 -0.700
C 0.155 -2.263 0.334 -0.032 0.738 -1.162
H -0.462 0.468 -0.049 2.995 -2.292 0.578
H -0.090 0.743 0.296 1.927 -0.754 0.659
H -0.761 0.237 -0.353 2.123 -4.000 -0.585
H 0.128 0.053 0.204 -0.200 -1.851 -1.971
H -0.454 -0.331 0.054 -0.924 -2.433 -0.502
H -0.211 -0.278 0.382 -1.353 -0.969 1.440
H -0.128 0.163 0.023 -1.682 1.342 2.259
H -1.371 0.024 1.271 -1.743 3.670 1.647
H 0.085 -0.241 0.035 -1.090 4.264 0.281
H -0.121 0.015 0.265 0.085 2.826 -1.336
H 0.078 0.329 -0.104 0.428 0.525 -2.116

# NCc1ccnc(Cc2ccccc2)n1

Energy above the relaxed shape: 0.470 eV

28
forces, positions
N -0.547 -0.159 -0.855 -0.839 3.551 -0.136
C 0.231 1.395 0.499 -0.640 3.168 -1.549
C 1.795 -0.323 -0.510 -0.147 1.795 -1.775
C -1.226 -3.059 0.595 0.974 1.506 -2.562
C -0.917 3.432 0.901 1.304 0.121 -2.719
N -0.741 -2.388 0.676 0.654 -0.787 -2.064
C 0.151 1.864 -0.199 -0.363 -0.446 -1.275
C -0.840 -0.130 -0.621 -1.085 -1.507 -0.496
C -1.077 1.324 -0.081 -0.442 -1.730 0.846
C -0.077 0.193 0.592 -0.891 -1.012 1.963
C -0.075 -0.936 -2.374 -0.251 -1.122 3.208
C 0.063 0.145 -0.026 0.852 -1.962 3.325
C -0.736 -0.025 -0.714 1.343 -2.624 2.206
C 1.899 -0.993 1.718 0.666 -2.500 0.953
N -1.177 -1.918 0.847 -0.759 0.841 -1.122
H 0.003 -0.068 0.303 -1.435 2.843 0.265
H 0.240 -0.155 -0.032 0.028 3.551 0.376
H -0.027 -0.113 -0.091 0.055 3.893 -1.980
H -0.220 0.047 0.105 -1.576 3.288 -2.088
H 1.233 1.844 -1.175 1.491 2.218 -3.078
H 1.134 -0.373 -0.924 2.103 -0.192 -3.313
H 0.022 0.292 0.440 -1.071 -2.418 -1.120
H 0.707 -0.234 -0.004 -2.141 -1.177 -0.380
H 0.285 -0.278 -0.096 -1.758 -0.351 1.881
H -0.439 0.818 1.460 -0.666 -0.613 4.010
H 0.258 -0.128 0.013 1.302 -2.070 4.298
H -0.034 0.072 -0.092 2.202 -3.276 2.299
H 0.115 -0.149 -0.353 1.048 -3.035 0.107